## Electron affinities of radicals (calculated, isolated molecules, 298.15 K, from a machine-learned potential, ±1.8 kJ/mol)

| radical | anion | electron affinity (kJ/mol) |
| --- | --- | --- |
| CNC(=O)[CH]Cl | CNC(=O)[CH-]Cl | 161 |
| Cc1cc([NH])no1 | Cc1cc([NH-])no1 | 178 |
| CC(=S)[CH]C(=O)O | CC(=S)[CH-]C(=O)O | 281 |
| C[N]C(=O)CCl | C[N-]C(=O)CCl | 283 |
| [C]#CC(C=C)CCC=C | [C-]#CC(C=C)CCC=C | 300 |
| [C]#CCC(=S)OCO | [C-]#CCC(=S)OCO | 355 |
| CC(=S)CC([O])=O | CC(=S)CC(=O)[O-] | 380 |